**Conformers of C1CC[C@@H]2CCC[C@@H]2CNC1 (calculated, gas phase, atoms numbered as in the SMILES, hydrogens last, machine-learned potential, ±0.4 kJ/mol)**

conformer: shape | ΔE (kJ/mol)
- 1: differs in other angles | 0.0
- 2: differs in other angles | 4.9
- 3: differs in other angles | 5.0